Tautomers (computed, isolated molecules, 298.15 K, ±0.6 kcal/mol)

tautomer A            tautomer B                ΔH (A to B) (kcal/mol)  ΔG (A to B) (kcal/mol)
c1ccc(CNc2ccncc2)cc1  c1ccc(CN=c2cc[nH]cc2)cc1  14.9                    14.8